# Bond lengths and angles (calculated, isolated molecules, atoms numbered as in the SMILES, hydrogens last)

## CC(=O)c1cccc(C(=O)NCN)c1

bond: length (Å)
C1-C2: 1.507
C2=O3: 1.215
C2-C4: 1.496
C4:C5: 1.393
C5:C6: 1.392
C6:C7: 1.386
C7:C8: 1.397
C8-C9: 1.500
C9=O10: 1.223
C9-N11: 1.355
N11-C12: 1.460
C12-N13: 1.441
C8:C14: 1.389
C14:C4: 1.396

angle: value (degrees)
C1-C2-O3: 121.1
C1-C2-C4: 118.5
O3-C2-C4: 120.4
C2-C4-C5: 122.4
C2-C4-C14: 118.1
C5-C4-C14: 119.5
C4-C5-C6: 120.1
C5-C6-C7: 120.1
C6-C7-C8: 120.3
C7-C8-C9: 117.0
C7-C8-C14: 119.4
C9-C8-C14: 123.6
C8-C9-O10: 121.2
C8-C9-N11: 117.3

## CC(=O)c1cccc(C(=O)NCS)c1

bond: length (Å)
C1-C2: 1.506
C2=O3: 1.214
C2-C4: 1.496
C4:C5: 1.393
C5:C6: 1.392
C6:C7: 1.386
C7:C8: 1.397
C8-C9: 1.495
C9=O10: 1.220
C9-N11: 1.363
N11-C12: 1.438
C12-S13: 1.820
C8:C14: 1.389
C14:C4: 1.396

angle: value (degrees)
C1-C2-O3: 121.1
C1-C2-C4: 118.6
O3-C2-C4: 120.3
C2-C4-C5: 122.5
C2-C4-C14: 118.0
C5-C4-C14: 119.5
C4-C5-C6: 120.2
C5-C6-C7: 120.1
C6-C7-C8: 120.2
C7-C8-C9: 117.3
C7-C8-C14: 119.6
C9-C8-C14: 123.1
C8-C9-O10: 121.7
C8-C9-N11: 116.5

## CC(C)(C)CNC(=O)c1cccc(C(=O)O)c1

bond: length (Å)
C1-C2: 1.525
C2-C3: 1.526
C2-C4: 1.526
C2-C5: 1.534
C5-N6: 1.449
N6-C7: 1.355
C7=O8: 1.221
C7-C9: 1.501
C9:C10: 1.396
C10:C11: 1.388
C11:C12: 1.390
C12:C13: 1.393
C13-C14: 1.483
C14=O15: 1.206
C14-O16: 1.348
C13:C17: 1.394
C17:C9: 1.390

angle: value (degrees)
C1-C2-C3: 109.9
C1-C2-C4: 109.8
C1-C2-C5: 110.3
C3-C2-C4: 109.5
C3-C2-C5: 110.1
C4-C2-C5: 107.2
C2-C5-N6: 114.5
C5-N6-C7: 122.2
N6-C7-O8: 123.1
N6-C7-C9: 116.0
O8-C7-C9: 120.9
C7-C9-C10: 117.1
C7-C9-C17: 123.5
C10-C9-C17: 119.3

## CC(C)(C)CNC(=O)c1cccc(N)c1

bond: length (Å)
C1-C2: 1.526
C2-C3: 1.525
C2-C4: 1.526
C2-C5: 1.534
C5-N6: 1.448
N6-C7: 1.357
C7=O8: 1.221
C7-C9: 1.499
C9:C10: 1.395
C10:C11: 1.390
C11:C12: 1.387
C12:C13: 1.398
C13-N14: 1.394
C13:C15: 1.394
C15:C9: 1.390

angle: value (degrees)
C1-C2-C3: 109.9
C1-C2-C4: 109.5
C1-C2-C5: 110.0
C3-C2-C4: 109.8
C3-C2-C5: 110.1
C4-C2-C5: 107.5
C2-C5-N6: 114.0
C5-N6-C7: 122.5
N6-C7-O8: 122.9
N6-C7-C9: 115.5
O8-C7-C9: 121.7
C7-C9-C10: 123.0
C7-C9-C15: 116.9
C10-C9-C15: 120.2

## CC(C)(C)CNC(=O)c1cccc(O)c1

bond: length (Å)
C1-C2: 1.526
C2-C3: 1.526
C2-C4: 1.525
C2-C5: 1.534
C5-N6: 1.448
N6-C7: 1.357
C7=O8: 1.221
C7-C9: 1.499
C9:C10: 1.393
C10:C11: 1.392
C11:C12: 1.387
C12:C13: 1.393
C13-O14: 1.362
C13:C15: 1.387
C15:C9: 1.393

angle: value (degrees)
C1-C2-C3: 109.6
C1-C2-C4: 109.8
C1-C2-C5: 110.0
C3-C2-C4: 109.8
C3-C2-C5: 107.4
C4-C2-C5: 110.1
C2-C5-N6: 114.1
C5-N6-C7: 122.2
N6-C7-O8: 122.9
N6-C7-C9: 115.7
O8-C7-C9: 121.4
C7-C9-C10: 123.4
C7-C9-C15: 116.6
C10-C9-C15: 120.0

## CC(C)(C)CNC(=O)c1cccc(S(C)(=O)=O)c1

bond: length (Å)
C1-C2: 1.526
C2-C3: 1.526
C2-C4: 1.526
C2-C5: 1.534
C5-N6: 1.449
N6-C7: 1.355
C7=O8: 1.220
C7-C9: 1.500
C9:C10: 1.395
C10:C11: 1.389
C11:C12: 1.391
C12:C13: 1.390
C13-S14: 1.765
S14-C15: 1.767
S14=O16: 1.434
S14=O17: 1.432
C13:C18: 1.390
C18:C9: 1.392

angle: value (degrees)
C1-C2-C3: 109.8
C1-C2-C4: 109.6
C1-C2-C5: 107.3
C3-C2-C4: 109.9
C3-C2-C5: 110.1
C4-C2-C5: 110.1
C2-C5-N6: 113.9
C5-N6-C7: 122.2
N6-C7-O8: 123.5
N6-C7-C9: 115.6
O8-C7-C9: 120.9
C7-C9-C10: 117.7
C7-C9-C18: 122.8
C10-C9-C18: 119.5